# Isomers, calculated (gas phase, 298.15 K)

## C12H14ClN (±0.01 eV)

isomer	enthalpy above the lowest of these (eV)
NC/C(=C\c1ccc(Cl)cc1)C1CC1	0.000
NC/C(=C/c1ccc(Cl)cc1)C1CC1	0.007

## C11H7N3O2 (±0.011 eV)

isomer	enthalpy above the lowest of these (eV)
O/N=C/c1nc2oncc2c2ccccc12	0.000
O/N=C\c1nc2oncc2c2ccccc12	0.066

## C10H17FN2O3 (±0.011 eV)

isomer	enthalpy above the lowest of these (eV)
CC(C)O/N=C/[C@@]1(C(N)=O)CC[C@H](F)CO1	0.000
CC(C)O/N=C/[C@@]1(C(N)=O)CC[C@@H](F)CO1	0.029
CC(C)O/N=C\[C@@]1(C(N)=O)CC[C@H](F)CO1	0.105
CC(C)O/N=C\[C@@]1(C(N)=O)CC[C@@H](F)CO1	0.119

## C13H11ClF3NO2S (±0.04 eV)

isomer	enthalpy above the lowest of these (eV)
Cc1cc2cscc2c(C(=O)OCN)c1[C@@H](Cl)C(F)(F)F	0.000
C#Cc1c(C(F)(F)F)cc(Cl)c(OC)c1SCNC(C)=O	1.931